# Geometry of C=CC(O)(O)[C@H](/C=N\c1ccc(O)cn1)c1nnn[nH]1, C11H12N6O3 (computed, isolated molecules, Å, at the energy minimum)

Rotational constants (GHz): 0.484, 0.257, 0.194

32
C=CC(O)(O)[C@H](/C=N\c1ccc(O)cn1)c1nnn[nH]1 C11H12N6O3
C 0.89 -3.13 -1.80
C -0.21 -2.41 -1.59
C -0.89 -2.29 -0.25
O -0.47 -3.28 0.65
O -2.26 -2.38 -0.50
C -0.50 -0.94 0.40
C 0.96 -0.95 0.81
N 1.81 -0.02 0.65
C 1.45 1.21 0.08
C 2.06 1.61 -1.11
C 1.75 2.85 -1.64
C 0.85 3.67 -0.94
O 0.56 4.89 -1.46
C 0.31 3.20 0.24
N 0.60 1.99 0.75
C -1.37 -0.61 1.57
N -2.45 -1.24 1.99
N -2.91 -0.53 3.05
N -2.15 0.50 3.28
N -1.18 0.45 2.36
H 1.36 -3.69 -1.00
H 1.35 -3.17 -2.78
H -0.68 -1.85 -2.39
H -0.85 -4.11 0.35
H -2.71 -2.23 0.35
H -0.66 -0.16 -0.36
H 1.29 -1.86 1.30
H 2.76 0.95 -1.60
H 2.18 3.20 -2.56
H -0.05 5.35 -0.89
H -0.38 3.81 0.82
H -0.49 1.19 2.21